Calculated tautomers (gas phase, 298.15 K, from a machine-learned potential, ±0.02 eV)

tautomer A	tautomer B	ΔH (A to B) (eV)	ΔG (A to B) (eV)	B at equilibrium (%)
C=C(O)NC(N)=C(O)OC=C(O)O	CC(=O)NC(N)C(=O)OCC(=O)O	-3.288	-3.266	>99
C=C(O)N=C(N)C(O)OCC(=O)O	CC(=O)NC(N)C(=O)OCC(=O)O	-1.277	-1.335	>99
CC(O)=NC(N)C(=O)OCC(=O)O	CC(=O)NC(N)C(=O)OCC(=O)O	-0.533	-0.569	>99
C=C(O)NC(=N)C(O)OC=C(O)O	CC(=O)NC(N)C(=O)OCC(=O)O	-2.537	-2.550	>99
CSc1cc[nH]c(=S)c1	CSc1ccnc(S)c1	-0.203	-0.201	>99
COC(O)=CC=CC(F)(F)F	COC(=O)CC=CC(F)(F)F	-0.776	-0.788	>99